**Bond dissociation enthalpies of CC(=O)CC(=O)C(=O)O, calculated (isolated molecules, 298.15 K, some bonds left out, ±2 kJ/mol)**

| bond | radicals formed | bond dissociation enthalpy (kJ/mol) |
| --- | --- | --- |
| C-O | CC(=O)CC(=O)[C]=O + [OH] | 445.5 |
| C-H | [CH2]C(=O)CC(=O)C(=O)O + [H] | 404.8 |
| C-H | CC(=O)[CH]C(=O)C(=O)O + [H] | 385.1 |
| C-C | [CH3] + O=[C]CC(=O)C(=O)O | 361.9 |
| C-C | CC(=O)C[C]=O + O=[C]O | 340.9 |
| C-C | [CH2]C(C)=O + O=[C]C(=O)O | 339.4 |
| C-C | C[C]=O + [CH2]C(=O)C(=O)O | 314.0 |